Computed tautomeric equilibria (isolated molecules, 298.15 K, from a machine-learned potential, ±0.014 eV)

| tautomer A | tautomer B | ΔH (A to B) (eV) | ΔG (A to B) (eV) | B at equilibrium (%) |
| --- | --- | --- | --- | --- |
| C=C(O)OC(C)(N)O | CC(=O)OC(C)(N)O | -1.124 | -1.154 | >99 |
| S=c1[nH]ccs1 | Sc1nccs1 | 0.110 | 0.085 | 3 |